**Conformers (computed, isolated molecules, atoms numbered as in the SMILES, hydrogens last, machine-learned potential, ±0.4 kJ/mol)**

C=C(CN)CO/C=C/C(N)=O:

{"conformer": "1", "shape": "C1-C2-C3-N4 124°; C2-C3-N4-H16 174°; C1-C2-C5-O6 4°; C2-C5-O6-C7 -179°; C5-O6-C7-C8 0°", "delta_e_kj_per_mol": 0.00}
{"conformer": "2", "shape": "C1-C2-C3-N4 -6°; C2-C3-N4-H16 171°; C1-C2-C5-O6 -142°; C2-C5-O6-C7 73°; C5-O6-C7-C8 -1°", "delta_e_kj_per_mol": 2.01}
{"conformer": "3", "shape": "C1-C2-C3-N4 116°; C2-C3-N4-H16 -72°; C1-C2-C5-O6 118°; C2-C5-O6-C7 -70°; C5-O6-C7-C8 177°", "delta_e_kj_per_mol": 2.89}
{"conformer": "4", "shape": "C1-C2-C3-N4 0°; C2-C3-N4-H16 59°; C1-C2-C5-O6 0°; C2-C5-O6-C7 180°; C5-O6-C7-C8 0°", "delta_e_kj_per_mol": 3.61}
{"conformer": "5", "shape": "C1-C2-C3-N4 7°; C2-C3-N4-H16 66°; C1-C2-C5-O6 6°; C2-C5-O6-C7 81°; C5-O6-C7-C8 -6°", "delta_e_kj_per_mol": 6.28}

CC(=O)N/C=C/CC(F)(F)F:

{"conformer": "1", "shape": "C1-C2-N4-C5 179°; C2-N4-C5-C6 -177°; C5-C6-C7-C8 118°; C6-C7-C8-F9 -62°", "delta_e_kj_per_mol": 0.00}
{"conformer": "2", "shape": "C1-C2-N4-C5 0°; C2-N4-C5-C6 -177°; C5-C6-C7-C8 115°; C6-C7-C8-F9 58°", "delta_e_kj_per_mol": 6.78}
{"conformer": "3", "shape": "C1-C2-N4-C5 -177°; C2-N4-C5-C6 -3°; C5-C6-C7-C8 113°; C6-C7-C8-F9 178°", "delta_e_kj_per_mol": 7.80}
{"conformer": "4", "shape": "C1-C2-N4-C5 -178°; C2-N4-C5-C6 -180°; C5-C6-C7-C8 0°; C6-C7-C8-F9 -60°", "delta_e_kj_per_mol": 10.85}
{"conformer": "5", "shape": "C1-C2-N4-C5 0°; C2-N4-C5-C6 -180°; C5-C6-C7-C8 1°; C6-C7-C8-F9 180°", "delta_e_kj_per_mol": 13.48}

CC(=O)N/C=C\CC(F)(F)F:

{"conformer": "1", "shape": "C1-C2-N4-C5 172°; C2-N4-C5-C6 172°; C5-C6-C7-C8 86°; C6-C7-C8-F9 57°", "delta_e_kj_per_mol": 0.00}
{"conformer": "2", "shape": "C1-C2-N4-C5 176°; C2-N4-C5-C6 173°; C5-C6-C7-C8 86°; C6-C7-C8-F9 177°", "delta_e_kj_per_mol": 0.11}
{"conformer": "3", "shape": "C1-C2-N4-C5 -3°; C2-N4-C5-C6 171°; C5-C6-C7-C8 89°; C6-C7-C8-F9 58°", "delta_e_kj_per_mol": 7.61}
{"conformer": "4", "shape": "C1-C2-N4-C5 -171°; C2-N4-C5-C6 -52°; C5-C6-C7-C8 -142°; C6-C7-C8-F9 -60°", "delta_e_kj_per_mol": 13.41}

Cc1nc2ccc(CO)cc2[nH]1:

{"conformer": "1", "shape": "C6-C7-C8-O9 138°; C7-C8-O9-H20 -55°", "delta_e_kj_per_mol": 0.00}
{"conformer": "2", "shape": "C6-C7-C8-O9 177°; C7-C8-O9-H20 179°", "delta_e_kj_per_mol": 3.28}
{"conformer": "3", "shape": "C6-C7-C8-O9 -41°; C7-C8-O9-H20 170°", "delta_e_kj_per_mol": 6.87}

Cc1ccc(/N=C/C=C/c2ccccc2)cc1:

{"conformer": "1", "shape": "C4-C5-N6-C7 41°; N6-C7-C8-C9 -180°; C8-C9-C10-C11 0°", "delta_e_kj_per_mol": 0.00}
{"conformer": "2", "shape": "C4-C5-N6-C7 140°; N6-C7-C8-C9 -6°; C8-C9-C10-C11 -9°", "delta_e_kj_per_mol": 11.22}
{"conformer": "3", "shape": "C4-C5-N6-C7 143°; N6-C7-C8-C9 -1°; C8-C9-C10-C11 -1°", "delta_e_kj_per_mol": 11.28}

Cc1ccc(/N=C/C=C\c2ccccc2)cc1:

{"conformer": "1", "shape": "C4-C5-N6-C7 41°; N6-C7-C8-C9 174°; C8-C9-C10-C11 141°", "delta_e_kj_per_mol": 0.00}
{"conformer": "2", "shape": "C4-C5-N6-C7 -142°; N6-C7-C8-C9 174°; C8-C9-C10-C11 141°", "delta_e_kj_per_mol": 0.07}
{"conformer": "3", "shape": "C4-C5-N6-C7 -37°; N6-C7-C8-C9 -173°; C8-C9-C10-C11 40°", "delta_e_kj_per_mol": 0.07}
{"conformer": "4", "shape": "C4-C5-N6-C7 -42°; N6-C7-C8-C9 -176°; C8-C9-C10-C11 42°", "delta_e_kj_per_mol": 0.13}